Electron affinities of radicals (computed, isolated molecules, 298.15 K, ±2 kJ/mol)

| radical | anion | electron affinity (kJ/mol) |
| --- | --- | --- |
| [CH2]C(=O)Oc1ccc(C2CC2)s1 | [CH2-]C(=O)Oc1ccc(C2CC2)s1 | 218 |
| C[CH]C(=O)OO | C[CH-]C(=O)OO | 194 |
| CCC(=O)O[O] | CCC(=O)O[O-] | 231 |
| CCC(C)CCC[NH] | CCC(C)CCC[NH-] | 74 |
| N#C[CH]OC(=O)CC=O | N#C[CH-]OC(=O)CC=O | 205 |
| N#CCOC(=O)[CH]C=O | N#CCOC(=O)[CH-]C=O | 326 |
| CP(C)[N]Cc1ncns1 | CP(C)[N-]Cc1ncns1 | 197 |